Conformers, computed (gas phase, atoms numbered as in the SMILES, hydrogens last, ±0.4 kJ/mol):

CN(C)C#CCc1ccccc1:

| conformer | shape | energy above the lowest (kJ/mol) |
| --- | --- | --- |
| 1 | C5-C6-C7-C8 -90° | 0.00 |
| 2 | C5-C6-C7-C8 -75° | 0.06 |
| 3 | C5-C6-C7-C8 -83° | 0.20 |

CC(=O)O/N=C/c1ccco1:

| conformer | shape | energy above the lowest (kJ/mol) |
| --- | --- | --- |
| 1 | C1-C2-O4-N5 0°; C2-O4-N5-C6 180°; N5-C6-C7-C8 180° | 0.00 |
| 2 | C1-C2-O4-N5 180°; C2-O4-N5-C6 180°; N5-C6-C7-C8 0° | 0.55 |
| 3 | C1-C2-O4-N5 0°; C2-O4-N5-C6 -180°; N5-C6-C7-C8 0° | 0.70 |
| 4 | C1-C2-O4-N5 -180°; C2-O4-N5-C6 -180°; N5-C6-C7-C8 -180° | 3.56 |
| 5 | C1-C2-O4-N5 -174°; C2-O4-N5-C6 -171°; N5-C6-C7-C8 -178° | 3.87 |